# Calculated tautomeric equilibria (gas phase, 298.15 K, ±1.9 kJ/mol)

tautomer A: tautomer B, ΔH (A to B) (kJ/mol), ΔG (A to B) (kJ/mol), B at equilibrium (%)
CC=c1ccc2cccc(=CO)c2c1: CCc1ccc2cccc(C=O)c2c1, -159.8, -159.1, >99
CC=c1ccc2c(c1)C(C=O)C=CC=2: CCc1ccc2cccc(C=O)c2c1, -169.5, -165.3, >99
CCCCCCC=[N+]([O-])O: CCCCCCC[N+](=O)[O-], -51.1, -50.8, >99
C#CC=C(O)C=CCC#C: C#CCC=CC(=O)CC#C, -6.4, -8.3, 97
C#CC=CCC(O)=CC#C: C#CCC=CC(=O)CC#C, -9.6, -10.7, 99
C#CC=CCC(=O)CC#C: C#CCC=CC(=O)CC#C, 6.0, 6.2, 7
C#CC=CC=C(O)CC#C: C#CCC=CC(=O)CC#C, -12.6, -14.4, >99